## Enthalpies of isomers of C6H7NOS (computed, gas phase, 298.15 K, machine-learned potential, ±0.8 kJ/mol)

isomer,enthalpy above the lowest of these (kJ/mol)
S[C@H]1N[C@H]1c1ccco1,8
S[C@H]1N[C@@H]1c1ccco1,0